Electron affinities of radicals, calculated (isolated molecules, 298.15 K, ±0.02 eV):

radical	anion	electron affinity (eV)
C=C(C)C1=CC1C[O]	C=C(C)C1=CC1C[O-]	1.826